Bond dissociation enthalpies (computed, isolated molecules, 298.15 K, some bonds left out, machine-learned potential, ±2 kJ/mol)

**OCCC(F)(F)Nc1ncns1**

| bond | radicals formed | bond dissociation enthalpy (kJ/mol) |
| --- | --- | --- |
| C-O | [OH] (hydroxyl radical) + [CH2]CC(F)(F)Nc1ncns1 | 403 |
| C-C | [CH2]O + [CH2]C(F)(F)Nc1ncns1 | 386 |
| C-C | [CH2]CO + F[C](F)Nc1ncns1 | 413 |
| C-F | OCC[C](F)Nc1ncns1 + [F] (fluorine atom) | 501 |
| C-N | OCC[C](F)F + [NH]c1ncns1 | 366 |
| C-N | [NH]C(F)(F)CCO + [c]1ncns1 | 456 |
| O-H | [O]CCC(F)(F)Nc1ncns1 + [H] (hydrogen atom) | 448 |
| C-H | O[CH]CC(F)(F)Nc1ncns1 + [H] (hydrogen atom) | 401 |
| C-H | OC[CH]C(F)(F)Nc1ncns1 + [H] (hydrogen atom) | 435 |
| N-H | OCCC(F)(F)[N]c1ncns1 + [H] (hydrogen atom) | 409 |
| C-H | OCCC(F)(F)Nc1n[c]ns1 + [H] (hydrogen atom) | 472 |

**OCCC1(Cc2cccc3c2NCNC3)CCC2CCC2O1**

| bond | radicals formed | bond dissociation enthalpy (kJ/mol) |
| --- | --- | --- |
| C-O | [OH] (hydroxyl radical) + [CH2]CC1(Cc2cccc3c2NCNC3)CCC2CCC2O1 | 388 |
| C-C | [CH2]O + [CH2]C1(Cc2cccc3c2NCNC3)CCC2CCC2O1 | 358 |
| C-C | [CH2]CO + c1cc2c(c(C[C]3CCC4CCC4O3)c1)NCNC2 | 357 |
| C-C | OCC[C]1CCC2CCC2O1 + [CH2]c1cccc2c1NCNC2 | 303 |
| C-C | [CH2]C1(CCO)CCC2CCC2O1 + [c]1cccc2c1NCNC2 | 435 |
| O-H | [O]CCC1(Cc2cccc3c2NCNC3)CCC2CCC2O1 + [H] (hydrogen atom) | 442 |
| C-H | O[CH]CC1(Cc2cccc3c2NCNC3)CCC2CCC2O1 + [H] (hydrogen atom) | 383 |
| C-H | OC[CH]C1(Cc2cccc3c2NCNC3)CCC2CCC2O1 + [H] (hydrogen atom) | 414 |
| C-H | OCCC1([CH]c2cccc3c2NCNC3)CCC2CCC2O1 + [H] (hydrogen atom) | 375 |
| C-H | OCCC1(Cc2[c]ccc3c2NCNC3)CCC2CCC2O1 + [H] (hydrogen atom) | 467 |
| C-H | OCCC1(Cc2c[c]cc3c2NCNC3)CCC2CCC2O1 + [H] (hydrogen atom) | 476 |
| C-H | OCCC1(Cc2cc[c]c3c2NCNC3)CCC2CCC2O1 + [H] (hydrogen atom) | 467 |
| N-H | OCCC1(Cc2cccc3c2[N]CNC3)CCC2CCC2O1 + [H] (hydrogen atom) | 358 |
| C-H | OCCC1(Cc2cccc3c2N[CH]NC3)CCC2CCC2O1 + [H] (hydrogen atom) | 379 |
| N-H | OCCC1(Cc2cccc3c2NC[N]C3)CCC2CCC2O1 + [H] (hydrogen atom) | 402 |
| C-H | OCCC1(Cc2cccc3c2NCN[CH]3)CCC2CCC2O1 + [H] (hydrogen atom) | 348 |
| C-H | OCCC1(Cc2cccc3c2NCNC3)[CH]CC2CCC2O1 + [H] (hydrogen atom) | 419 |
| C-H | OCCC1(Cc2cccc3c2NCNC3)C[CH]C2CCC2O1 + [H] (hydrogen atom) | 408 |
| C-H | OCCC1(Cc2cccc3c2NCNC3)CC[C]2CCC2O1 + [H] (hydrogen atom) | 419 |
| C-H | OCCC1(Cc2cccc3c2NCNC3)CCC2[CH]CC2O1 + [H] (hydrogen atom) | 425 |
| C-H | OCCC1(Cc2cccc3c2NCNC3)CCC2C[CH]C2O1 + [H] (hydrogen atom) | 428 |
| C-H | OCCC1(Cc2cccc3c2NCNC3)CCC2CC[C]2O1 + [H] (hydrogen atom) | 406 |

**OCCC1(Cl)CCCN1**

| bond | radicals formed | bond dissociation enthalpy (kJ/mol) |
| --- | --- | --- |
| C-O | [OH] (hydroxyl radical) + [CH2]CC1(Cl)CCCN1 | 399 |
| C-C | [CH2]CO + Cl[C]1CCCN1 | 373 |
| C-Cl | OCC[C]1CCCN1 + [Cl] (chlorine atom) | 345 |
| O-H | [O]CCC1(Cl)CCCN1 + [H] (hydrogen atom) | 441 |
| C-H | O[CH]CC1(Cl)CCCN1 + [H] (hydrogen atom) | 388 |
| C-H | OC[CH]C1(Cl)CCCN1 + [H] (hydrogen atom) | 425 |
| C-H | OCCC1(Cl)[CH]CCN1 + [H] (hydrogen atom) | 400 |
| C-H | OCCC1(Cl)C[CH]CN1 + [H] (hydrogen atom) | 410 |
| C-H | OCCC1(Cl)CC[CH]N1 + [H] (hydrogen atom) | 386 |
| N-H | OCCC1(Cl)CCC[N]1 + [H] (hydrogen atom) | 403 |

**OCCC1(F)CCCC1S**

| bond | radicals formed | bond dissociation enthalpy (kJ/mol) |
| --- | --- | --- |
| C-O | [OH] (hydroxyl radical) + [CH2]CC1(F)CCCC1S | 396 |
| C-C | [CH2]O + [CH2]C1(F)CCCC1S | 369 |
| C-C | [CH2]CO + F[C]1CCCC1S | 381 |
| C-F | OCC[C]1CCCC1S + [F] (fluorine atom) | 469 |
| C-S | OCCC1(F)[CH]CCC1 + [SH] (sulfanyl radical) | 304 |
| O-H | [O]CCC1(F)CCCC1S + [H] (hydrogen atom) | 439 |
| C-H | O[CH]CC1(F)CCCC1S + [H] (hydrogen atom) | 392 |
| C-H | OC[CH]C1(F)CCCC1S + [H] (hydrogen atom) | 420 |
| C-H | OCCC1(F)[CH]CCC1S + [H] (hydrogen atom) | 410 |
| C-H | OCCC1(F)C[CH]CC1S + [H] (hydrogen atom) | 407 |
| C-H | OCCC1(F)CC[CH]C1S + [H] (hydrogen atom) | 404 |
| C-H | OCCC1(F)CCC[C]1S + [H] (hydrogen atom) | 389 |
| S-H | OCCC1(F)CCCC1[S] + [H] (hydrogen atom) | 369 |

**OCCC1(O)CCSCO1**

| bond | radicals formed | bond dissociation enthalpy (kJ/mol) |
| --- | --- | --- |
| C-O | [OH] (hydroxyl radical) + [CH2]CC1(O)CCSCO1 | 403 |
| C-C | [CH2]O + [CH2]C1(O)CCSCO1 | 381 |
| C-C | [CH2]CO + O[C]1CCSCO1 | 381 |
| O-H | [O]CCC1(O)CCSCO1 + [H] (hydrogen atom) | 442 |
| C-H | O[CH]CC1(O)CCSCO1 + [H] (hydrogen atom) | 389 |
| C-H | OC[CH]C1(O)CCSCO1 + [H] (hydrogen atom) | 425 |
| O-H | [O]C1(CCO)CCSCO1 + [H] (hydrogen atom) | 453 |
| C-H | OCCC1(O)[CH]CSCO1 + [H] (hydrogen atom) | 421 |
| C-H | OCCC1(O)C[CH]SCO1 + [H] (hydrogen atom) | 397 |
| C-H | OCCC1(O)CCS[CH]O1 + [H] (hydrogen atom) | 391 |

**OCCC12CCCCC1CCCC2**

| bond | radicals formed | bond dissociation enthalpy (kJ/mol) |
| --- | --- | --- |
| C-O | [OH] (hydroxyl radical) + [CH2]CC12CCCCC1CCCC2 | 389 |
| C-C | [CH2]O + [CH2]C12CCCCC1CCCC2 | 348 |
| C-C | [CH2]CO + C1CCC2CCCC[C]2C1 | 347 |
| O-H | [O]CCC12CCCCC1CCCC2 + [H] (hydrogen atom) | 438 |
| C-H | O[CH]CC12CCCCC1CCCC2 + [H] (hydrogen atom) | 394 |
| C-H | OC[CH]C12CCCCC1CCCC2 + [H] (hydrogen atom) | 404 |
| C-H | OCCC12[CH]CCCC1CCCC2 + [H] (hydrogen atom) | 413 |
| C-H | OCCC12C[CH]CCC1CCCC2 + [H] (hydrogen atom) | 409 |
| C-H | OCCC12CC[CH]CC1CCCC2 + [H] (hydrogen atom) | 411 |
| C-H | OCCC12CCC[CH]C1CCCC2 + [H] (hydrogen atom) | 411 |
| C-H | OCCC12CCCC[C]1CCCC2 + [H] (hydrogen atom) | 404 |